Computed conformers (isolated molecules, atoms numbered as in the SMILES, hydrogens last, ±0.004 eV)

Nc1ccc(-c2nccc(O)n2)cc1

| conformer | shape | energy above the lowest (eV) |
| --- | --- | --- |
| 1 | H15-N1-C2-C3 -157°; C4-C5-C6-N7 0°; C9-C10-O11-H21 180° | 0.000 |
| 2 | H15-N1-C2-C3 26°; C4-C5-C6-N7 1°; C9-C10-O11-H21 0° | 0.198 |

CC(=O)N[C@](O)(C#N)CN(C)C

| conformer | shape | energy above the lowest (eV) |
| --- | --- | --- |
| 1 | C1-C2-N4-C5 176°; C2-N4-C5-O6 52°; N4-C5-O6-H17 -55°; N4-C5-C9-N10 38°; C5-C9-N10-C11 -158°; hydrogen bond N4-H···N10 2.19 Å; hydrogen bond O6-H···O3 1.98 Å | 0.000 |
| 2 | C1-C2-N4-C5 -171°; C2-N4-C5-O6 -180°; N4-C5-O6-H17 141°; N4-C5-C9-N10 -150°; C5-C9-N10-C11 -87°; hydrogen bond O6-H···N10 1.89 Å | 0.149 |
| 3 | C1-C2-N4-C5 -171°; C2-N4-C5-O6 176°; N4-C5-O6-H17 93°; N4-C5-C9-N10 -78°; C5-C9-N10-C11 95°; hydrogen bond O6-H···N10 1.95 Å | 0.161 |
| 4 | C1-C2-N4-C5 -172°; C2-N4-C5-O6 -52°; N4-C5-O6-H17 51°; N4-C5-C9-N10 57°; C5-C9-N10-C11 -126°; hydrogen bond O6-H···O3 1.90 Å | 0.176 |
| 5 | C1-C2-N4-C5 164°; C2-N4-C5-O6 -58°; N4-C5-O6-H17 135°; N4-C5-C9-N10 -154°; C5-C9-N10-C11 -84°; hydrogen bond O6-H···N10 1.93 Å | 0.182 |

[SiH3]/N=C\C=C/Cc1ccccc1

| conformer | shape | energy above the lowest (eV) |
| --- | --- | --- |
| 1 | N2-C3-C4-C5 178°; C4-C5-C6-C7 -114°; C5-C6-C7-C8 62° | 0.000 |
| 2 | N2-C3-C4-C5 -178°; C4-C5-C6-C7 113°; C5-C6-C7-C8 112° | 0.001 |
| 3 | N2-C3-C4-C5 177°; C4-C5-C6-C7 -110°; C5-C6-C7-C8 -124° | 0.001 |
| 4 | N2-C3-C4-C5 178°; C4-C5-C6-C7 -112°; C5-C6-C7-C8 69° | 0.022 |

O=C(NCCl)Nc1ccc([N+](=O)[O-])cc1

| conformer | shape | energy above the lowest (eV) |
| --- | --- | --- |
| 1 | O1-C2-N3-C4 -14°; C2-N3-C4-Cl5 -82°; O1-C2-N6-C7 0°; C2-N6-C7-C8 7°; C9-C10-N11-O12 -1° | 0.000 |
| 2 | O1-C2-N3-C4 -173°; C2-N3-C4-Cl5 -75°; O1-C2-N6-C7 2°; C2-N6-C7-C8 21°; C9-C10-N11-O12 0° | 0.005 |
| 3 | O1-C2-N3-C4 12°; C2-N3-C4-Cl5 81°; O1-C2-N6-C7 176°; C2-N6-C7-C8 143°; C9-C10-N11-O12 -179° | 0.065 |